A distorted molecule, calculated positions (Å), displacements from the relaxed shape (Å), forces (eV/Å, ±0.009) and work on the way back, half of force times distance (eV). Atoms in the order of the SMILES, hydrogens last

# CC(=O)CC(=O)/C=C/[C@H](O)Cl

20
positions, displacements, forces, work
C -2.611 -0.243 -1.829 0.000 0.000 0.000 0.026 0.147 0.239 0.000
C -1.222 0.285 -1.603 0.000 0.000 0.000 0.694 0.621 0.202 0.000
O -0.274 -0.043 -2.280 0.000 0.000 0.000 -0.049 -0.194 -0.157 0.000
C -0.989 1.304 -0.453 0.071 0.047 -0.012 -5.307 -2.805 0.944 0.260
C -0.989 0.478 0.866 0.000 0.000 0.000 0.522 0.469 -0.225 0.000
O -1.995 0.288 1.522 0.000 0.000 0.000 0.056 0.111 -0.393 0.000
C 0.305 -0.080 1.303 0.000 0.000 0.000 -0.004 -0.109 0.044 0.000
C 1.397 -0.086 0.533 0.000 0.000 0.000 0.000 0.011 0.017 0.000
C 2.688 -0.694 0.953 0.000 0.000 0.000 0.007 0.011 -0.002 0.000
O 2.599 -1.211 2.227 0.000 0.000 0.000 0.010 -0.010 0.021 0.000
Cl 3.960 0.606 0.866 0.000 0.000 0.000 0.002 0.002 -0.002 0.000
H -3.052 -0.555 -0.882 0.000 0.000 0.000 -0.010 -0.003 -0.014 0.000
H -3.233 0.561 -2.222 0.000 0.000 0.000 0.002 0.008 0.003 0.000
H -2.587 -1.064 -2.537 0.000 0.000 0.000 0.045 -0.019 -0.008 0.000
H -1.935 1.901 -0.371 0.000 0.000 0.000 1.014 -0.142 -0.104 0.000
H -0.163 1.848 -0.602 0.000 0.000 0.000 2.993 1.936 -0.567 0.000
H 0.310 -0.535 2.283 0.000 0.000 0.000 0.019 -0.021 0.024 0.000
H 1.394 0.333 -0.464 0.000 0.000 0.000 0.002 -0.014 -0.005 0.000
H 3.029 -1.429 0.225 0.000 0.000 0.000 0.005 -0.004 -0.006 0.000
H 3.440 -1.615 2.455 0.000 0.000 0.000 -0.024 0.007 -0.011 0.000

Sum of the work: 0.260 eV. Energy above the relaxed shape: 0.248 eV